Geometry, calculated (gas phase, Å, at the energy minimum)

29
C11H15NO2
H 0.0053 -1.3644 0.5156
H 4.1293 1.3254 0.5861
H -0.5883 2.5744 -0.2113
H -3.8732 -4.3187 0.3587
C -0.0495 0.0639 -1.0941
C 1.2941 3.1910 0.5940
O 3.0758 4.8439 1.7885
H -1.6641 -3.2597 0.8749
C -1.7042 -1.8168 -0.7128
H -2.8291 -4.3488 -1.0602
C -2.4107 -2.7128 0.2941
H -2.4517 -1.2703 -1.2962
H -4.1248 -3.1627 -0.9467
C 2.2261 0.6972 -0.2225
H -0.8033 0.6065 -1.6684
H 0.9603 4.1642 0.9171
N 3.5220 3.7522 1.4657
H -1.2926 -0.1955 0.6429
C -3.3643 -3.6931 -0.3729
C 2.6111 2.8129 0.8031
H -1.1532 -2.4380 -1.4256
H 0.4988 -0.5642 -1.7991
C 0.8930 1.0411 -0.4527
H -2.9592 -2.0905 1.0053
O 4.6730 3.3870 1.6571
C 3.0963 1.5770 0.4057
H 2.5895 -0.2694 -0.5458
C -0.7484 -0.8262 -0.0654
C 0.4420 2.2944 -0.0350
SMILES: CCCCCc1ccc([N+](=O)[O-])cc1

35
C13H18N2O2
C -1.8689 -1.6305 1.9584
H 1.5252 0.1787 2.3393
C 0.3534 -1.5119 2.9234
H 2.8714 -1.1884 -2.4062
C -0.1518 1.4876 0.6360
H 0.1389 -1.4572 -1.0414
H -2.1175 2.9573 -1.8501
N -1.3708 3.3748 -1.3099
C 1.2111 0.1605 -2.8564
H 1.1028 -1.9450 3.5669
C -0.4017 0.2196 1.4013
C -1.6266 -0.4443 1.2837
C -0.8669 -2.1475 2.7671
H 0.2209 0.0598 -3.3052
H 1.6972 -1.3822 -0.2042
H 0.7956 1.9260 0.9603
H -2.8080 -2.1537 1.8725
H 1.8184 0.8140 -3.4793
N -1.1090 -3.4049 3.4807
H -0.9372 2.2110 0.8599
O -0.2173 -3.8306 4.2011
C 1.1446 -1.0358 -1.0740
C 1.7845 -1.2175 -2.4657
C 0.5749 -0.3272 2.2334
H 0.6997 3.2725 -1.1575
C -0.1147 2.6705 -1.5680
H 0.0915 2.5374 -2.6351
O -2.1879 -3.9551 3.3117
H 1.4844 -2.0797 -3.0561
H -2.4010 -0.0243 0.6554
H 2.0101 0.9606 -0.9998
C -0.1079 1.3048 -0.8862
H -1.0169 0.7736 -1.1996
C 1.0852 0.4890 -1.3488
H -1.3058 4.3383 -1.6075
SMILES: NC[C@H](Cc1ccc([N+](=O)[O-])cc1)C1CCC1

25
C6H16O2Si
C -0.5654 -0.9455 0.0912
H -0.8787 -1.4151 -0.8535
H -2.7390 1.2648 0.9100
C 1.8436 -1.4685 -0.5215
H 2.7021 -2.0743 -0.2318
H 1.5038 -1.8042 -1.5007
H 0.0894 2.4819 -1.9515
O 0.3977 -2.9923 0.6918
C 0.7350 -1.6101 0.5016
C 0.4814 1.6976 1.2535
Si -0.5265 0.9442 -0.1277
H 2.1777 -0.4347 -0.5992
H 1.2487 1.1595 -1.8890
C -2.2897 1.5364 -0.0440
H 0.4465 2.7872 1.2068
H 1.5297 1.3987 1.2047
O -1.5538 -1.1912 1.0982
C 0.1922 1.4068 -1.7925
H -2.3413 2.6201 -0.1600
H -0.3441 0.9040 -2.5991
H 1.1217 -3.4254 1.1471
H 0.0877 1.3913 2.2235
H 1.0495 -1.1893 1.4623
H -1.4781 -2.1265 1.3145
H -2.8900 1.0844 -0.8346
SMILES: C[C@H](O)[C@@H](O)[Si](C)(C)C

32
C14H15O2P
C -0.7812 -1.4244 -2.1140
C -1.3793 0.7532 -3.7442
C -0.3104 -0.5433 3.0903
H 0.0881 0.3878 -0.1607
H 3.9404 0.2786 0.8791
C -0.1569 -1.2818 -3.3468
O 2.4676 0.5843 3.5107
C 0.2948 -0.0133 1.9554
H -2.0665 -1.5036 3.8704
H 1.1665 2.9332 2.1901
H 0.0314 -0.0904 -5.1238
H 0.5547 -2.0266 -3.6733
C 2.9493 -0.1723 0.9032
O -2.3783 -0.6086 -0.5112
H 1.4104 2.4076 0.5103
H 2.8072 2.8258 1.5292
H -2.7299 1.3467 -2.1617
H 3.0414 -1.2152 1.2010
H 2.5007 -0.1188 -0.0881
C 1.8166 2.3736 1.5203
H 0.2261 -0.5220 4.0283
C -2.0062 0.6232 -2.5081
P 1.9500 0.6852 2.1326
C -2.2546 -1.1135 1.7787
C -1.6405 -0.5829 0.6461
C -0.3715 -0.0268 0.7262
H -0.5673 -2.2663 -1.4707
H -1.6168 1.5966 -4.3767
C -1.5890 -1.0889 2.9940
H -3.2435 -1.5383 1.6833
C -1.7003 -0.4646 -1.7057
C -0.4530 -0.1941 -4.1640
SMILES: CP(C)(=O)c1cccc(Oc2ccccc2)c1

17
C5H5N3O4
O -0.7885 0.4335 -2.1308
O 0.0388 -1.9746 3.9247
C 0.3277 -0.7688 2.0323
C 0.8589 0.1228 1.1383
N 0.7225 -1.1251 3.3616
H -0.7657 2.2218 -3.1859
H -1.3394 -2.0517 1.8809
H 1.7136 0.7607 1.2587
H 0.2690 0.9429 -3.8438
H -1.5072 0.8003 -3.9748
C 0.0059 -0.0065 0.0267
C -0.6838 1.1536 -3.3662
C 0.1434 0.7506 -1.2359
O 1.6976 -0.5624 3.8269
O 1.0180 1.5631 -1.4074
N -0.7461 -1.3556 1.4623
N -0.9644 -0.9046 0.2325
SMILES: COC(=O)c1cc([N+](=O)[O-])[nH]n1